Spring of single atoms of O and Si, Si16O9, calculated:

Start (Å):
Si 2.80 0.06 -0.05
Si 2.17 1.70 0.27
O 0.68 2.66 0.85
Si -0.93 2.57 1.19
Si -2.34 1.35 1.54
Si -2.75 -0.25 1.82
Si -2.04 -1.87 2.26
Si -0.60 -2.71 2.66
Si 1.14 -2.55 2.94
O 2.47 -1.32 3.40
Si 2.85 0.42 3.82
O 1.79 2.09 4.12
O 0.21 2.72 4.35
O -1.45 2.52 4.92
Si -2.64 1.10 5.35
O -2.74 -0.72 5.74
O -1.66 -2.05 6.06
Si -0.13 -2.78 6.36
Si 1.66 -2.35 6.72
Si 2.67 -0.76 7.17
Si 2.57 0.90 7.50
O 1.58 2.36 7.93
Si -0.22 2.63 8.33
Si -1.83 2.08 8.62
O -2.84 0.55 8.87

Relaxed: Si16O9
Energy released: 6368 kJ/mol, ±2%

Relaxed positions (Å):
Si (4.12, 0.15, 3.27); Si (2.82, 2.08, 3.33); O (1.44, 2.47, 2.54); Si (0.03, 2.15, 3.46); Si (-1.98, 1.31, 2.50); Si (-1.76, -0.58, 3.93); Si (-2.14, -2.84, 4.42); Si (-0.64, -4.41, 3.35); Si (0.18, -2.30, 3.33); O (0.96, -1.11, 2.44); Si (1.92, -0.42, 3.58); O (0.84, 0.77, 4.33); O (2.60, 2.59, 4.87); O (-1.87, 2.88, 5.72); Si (-2.64, 1.67, 4.72); O (-2.29, 0.18, 5.33); O (-1.40, -2.84, 5.96); Si (0.11, -3.37, 5.48); Si (2.19, -2.49, 5.02); Si (3.19, -0.43, 5.74); Si (1.74, 1.43, 5.72); O (0.60, 2.25, 6.49); Si (-0.13, 3.55, 5.56); Si (-3.41, 3.44, 6.32); O (-4.07, 2.27, 5.36)